## Calculated electron affinities of radicals (isolated molecules, 298.15 K, from a machine-learned potential, ±2 kJ/mol)

radical	anion	electron affinity (kJ/mol)
[CH2]S(=O)(=O)C12CCCCC1OCN2	[CH2-]S(=O)(=O)C12CCCCC1OCN2	252
COC(=O)[CH]NC(=O)C(N)C1CO1	COC(=O)[CH-]NC(=O)C(N)C1CO1	165
COC(=O)C[N]C(=O)C(N)C1CO1	COC(=O)C[N-]C(=O)C(N)C1CO1	318
COC(=O)CNC(=O)[C](N)C1CO1	COC(=O)CNC(=O)[C-](N)C1CO1	137
COC(=O)CNC(=O)C([NH])C1CO1	COC(=O)CNC(=O)C([NH-])C1CO1	167